Proton affinities of NCC#[N+][O-], computed (isolated molecules, 298.15 K, ±0.4 kcal/mol):

ion formed         atom  proton affinity (kcal/mol)
[NH3+]CC#[N+][O-]  N     201.2